Conformers, computed (gas phase, atoms numbered as in the SMILES, hydrogens last, machine-learned potential, ±0.4 kJ/mol):

CC(=O)N[C@@H]1C[C@H]1C(C)=O

conformer  shape                                                  relative energy (kJ/mol)
1          C1-C2-N4-C5 176°; C2-N4-C5-C6 138°; C6-C7-C8-C9 -167°  0.00
2          C1-C2-N4-C5 174°; C2-N4-C5-C6 139°; C6-C7-C8-C9 -166°  0.08
3          C1-C2-N4-C5 179°; C2-N4-C5-C6 135°; C6-C7-C8-C9 -167°  0.35
4          C1-C2-N4-C5 -9°; C2-N4-C5-C6 152°; C6-C7-C8-C9 -150°   7.27
5          C1-C2-N4-C5 12°; C2-N4-C5-C6 -80°; C6-C7-C8-C9 -148°   10.39

C#CC/C=C\C(=O)OCO

conformer  shape                                                                                                                          relative energy (kJ/mol)
1          C2-C3-C4-C5 180°; C4-C5-C6-O7 0°; C5-C6-O8-C9 -179°; C6-O8-C9-O10 -68°; O8-C9-O10-H18 74°; hydrogen bond O10-H···O7 2.21 Å     0.00
2          C2-C3-C4-C5 -137°; C4-C5-C6-O7 -7°; C5-C6-O8-C9 -178°; C6-O8-C9-O10 -68°; O8-C9-O10-H18 73°; hydrogen bond O10-H···O7 2.20 Å   0.37
3          C2-C3-C4-C5 -164°; C4-C5-C6-O7 167°; C5-C6-O8-C9 -179°; C6-O8-C9-O10 -69°; O8-C9-O10-H18 74°; hydrogen bond O10-H···O7 2.23 Å  6.11
4          C2-C3-C4-C5 -141°; C4-C5-C6-O7 174°; C5-C6-O8-C9 179°; C6-O8-C9-O10 68°; O8-C9-O10-H18 -74°; hydrogen bond O10-H···O7 2.19 Å   6.67
5          C2-C3-C4-C5 137°; C4-C5-C6-O7 -172°; C5-C6-O8-C9 -178°; C6-O8-C9-O10 -68°; O8-C9-O10-H18 74°; hydrogen bond O10-H···O7 2.19 Å  6.76

18
C#CC/C=C\C(=O)OCO conformer 1, 0.00 kJ/mol
C -1.2382 -3.1331 -3.0768
C -0.8751 -2.4169 -2.1787
C -0.4368 -1.5247 -1.1074
C -0.4158 -0.0837 -1.5463
C -0.0664 0.9670 -0.7952
C 0.3562 0.8525 0.6081
O 0.4387 -0.1807 1.2409
O 0.6448 2.0542 1.1325
C 1.0955 1.9982 2.4984
O 0.0962 1.6095 3.3657
H -1.5592 -3.7713 -3.8617
H 0.5535 -1.8191 -0.7588
H -1.0864 -1.6369 -0.2388
H -0.7143 0.1068 -2.5691
H -0.0850 1.9637 -1.2094
H 1.3724 3.0179 2.7355
H 1.9555 1.3305 2.5328
H -0.0356 0.6660 3.2283

18
C#CC/C=C\C(=O)OCO conformer 2, 0.37 kJ/mol
C -0.0490 4.2084 1.1458
C 0.2015 3.2184 0.5066
C 0.4732 2.0073 -0.2679
C -0.8049 1.3190 -0.6549
C -1.0705 0.0089 -0.6141
C -0.1349 -1.0353 -0.1582
O 1.0325 -0.8867 0.1382
O -0.7470 -2.2298 -0.1132
C 0.0960 -3.2976 0.3585
O 1.1087 -3.5978 -0.5282
H -0.2583 5.0808 1.7129
H 1.1227 1.3351 0.2847
H 1.0063 2.2865 -1.1808
H -1.5946 1.9741 -1.0032
H -2.0428 -0.3487 -0.9195
H -0.5620 -4.1550 0.4240
H 0.4753 -3.0070 1.3372
H 1.7477 -2.8807 -0.4679

18
C#CC/C=C\C(=O)OCO conformer 3, 6.11 kJ/mol
C -1.2540 -3.2728 -2.3672
C -0.7720 -2.4357 -1.6476
C -0.2111 -1.4212 -0.7564
C -1.1456 -1.1007 0.3818
C -1.1152 -0.0407 1.1980
C -0.1609 1.0805 1.1785
O -0.3373 2.1067 1.7988
O 0.9283 0.8680 0.4197
C 1.8639 1.9642 0.4412
O 1.3763 3.0792 -0.2057
H -1.6673 -4.0074 -3.0124
H 0.0241 -0.5211 -1.3207
H 0.7398 -1.7788 -0.3562
H -1.9396 -1.8191 0.5431
H -1.8772 0.0667 1.9560
H 2.7225 1.5997 -0.1092
H 2.1100 2.1635 1.4828
H 0.7153 3.4690 0.3754

18
C#CC/C=C\C(=O)OCO conformer 4, 6.67 kJ/mol
C 4.0570 -0.1350 0.8797
C 2.8587 -0.0449 0.9643
C 1.4010 0.0388 1.0559
C 0.7632 -1.2856 0.7417
C -0.3502 -1.5441 0.0455
C -1.2701 -0.6061 -0.6234
O -2.1918 -0.9883 -1.3119
O -1.0259 0.6961 -0.4031
C -1.9295 1.5768 -1.1023
O -3.2148 1.5043 -0.6120
H 5.1134 -0.2031 0.8048
H 1.0280 0.8209 0.4036
H 1.1284 0.3215 2.0763
H 1.2878 -2.1434 1.1458
H -0.6581 -2.5719 -0.0819
H -1.5459 2.5702 -0.9048
H -1.8744 1.3275 -2.1608
H -3.5767 0.6663 -0.9175

Nc1ccc(/C=N/C[N+](=O)[O-])cc1

conformer  shape                                                                      relative energy (kJ/mol)
1          H14-N1-C2-C3 -158°; C4-C5-C6-N7 180°; C6-N7-C8-N9 0°; N7-C8-N9-O10 85°     0.00
2          H14-N1-C2-C3 24°; C4-C5-C6-N7 180°; C6-N7-C8-N9 -110°; N7-C8-N9-O10 -134°  2.39
3          H14-N1-C2-C3 25°; C4-C5-C6-N7 -1°; C6-N7-C8-N9 -108°; N7-C8-N9-O10 52°     2.72

Nc1ccc(/C=N\C[N+](=O)[O-])cc1

conformer  shape                                                                      relative energy (kJ/mol)
1          H14-N1-C2-C3 -159°; C4-C5-C6-N7 30°; C6-N7-C8-N9 154°; N7-C8-N9-O10 132°   0.00
2          H14-N1-C2-C3 -158°; C4-C5-C6-N7 -43°; C6-N7-C8-N9 107°; N7-C8-N9-O10 -40°  0.59
3          H14-N1-C2-C3 -159°; C4-C5-C6-N7 138°; C6-N7-C8-N9 108°; N7-C8-N9-O10 139°  0.91
4          H14-N1-C2-C3 -160°; C4-C5-C6-N7 138°; C6-N7-C8-N9 107°; N7-C8-N9-O10 145°  0.93

CC(=O)c1cc([N+](=O)[O-])cc(S(C)(=O)=O)c1

conformer  shape                                                       relative energy (kJ/mol)
1          C1-C2-C4-C5 -178°; C5-C6-N7-O8 -178°; C10-C11-S12-C13 -86°  0.00
2          C1-C2-C4-C5 -2°; C5-C6-N7-O8 -179°; C10-C11-S12-C13 -96°    0.30
3          C1-C2-C4-C5 3°; C5-C6-N7-O8 -2°; C10-C11-S12-C13 89°        0.38

C=CCCc1cccc(Br)c1

conformer  shape                                                  relative energy (kJ/mol)
1          C1-C2-C3-C4 118°; C2-C3-C4-C5 179°; C3-C4-C5-C6 89°    0.00
2          C1-C2-C3-C4 117°; C2-C3-C4-C5 179°; C3-C4-C5-C6 -89°   0.04
3          C1-C2-C3-C4 -118°; C2-C3-C4-C5 -63°; C3-C4-C5-C6 102°  0.11
4          C1-C2-C3-C4 117°; C2-C3-C4-C5 63°; C3-C4-C5-C6 77°     0.14
5          C1-C2-C3-C4 115°; C2-C3-C4-C5 -67°; C3-C4-C5-C6 97°    0.23